Computed electron affinities of radicals (isolated molecules, 298.15 K, from a machine-learned potential, ±0.02 eV)

radical: anion, electron affinity (eV)
- CCC1[CH]C(=O)N(C#N)C1: CCC1[CH-]C(=O)N(C#N)C1, 2.378